Reaction enthalpies from bond strengths (calculated, gas phase, 298.15 K, bond dissociation enthalpies in kcal/mol, ±0.5 kcal/mol)

COCSCC(F)(F)F + water, O → COCO + FC(F)(F)CS
Broken: C-S in COCSCC(F)(F)F 73.1, O-H in water, O 118.6
Formed: C-O in COCO 97.7, S-H in FC(F)(F)CS 87.9
ΔH = 191.7 - 185.6 = 6.1 kcal/mol